## Proton affinities of FC(F)(F)c1ccc(C2OC2C2CO2)cc1 (computed, gas phase, 298.15 K, from a machine-learned potential, ±0.6 kcal/mol)

ion formed: atom; proton affinity (kcal/mol)
FC(F)(F)c1ccc(C2OC2C2C[OH+]2)cc1: O; 191.8